Calculated bond strengths of SCOc1cccc(Cl)c1 (gas phase, 298.15 K, from a machine-learned potential, ±0.5 kcal/mol):

bond	radicals formed	bond dissociation enthalpy (kcal/mol)
C-O	[CH2]S + [O]c1cccc(Cl)c1	60.9
C-S	sulfanyl radical, [SH] + [CH2]Oc1cccc(Cl)c1	72.3
S-H	[S]COc1cccc(Cl)c1 + hydrogen atom, [H]	87.1
C-H	S[CH]Oc1cccc(Cl)c1 + hydrogen atom, [H]	94.1
C-Cl	SCOc1c[c]ccc1 + chlorine atom, [Cl]	96.7
C-O	[O]CS + Clc1c[c]ccc1	100.4
C-H	SCOc1[c]ccc(Cl)c1 + hydrogen atom, [H]	112.7
C-H	SCOc1c[c]cc(Cl)c1 + hydrogen atom, [H]	112.9
C-H	SCOc1[c]c(Cl)ccc1 + hydrogen atom, [H]	113.5
C-H	SCOc1cc[c]c(Cl)c1 + hydrogen atom, [H]	115.4